## Proton affinities, computed (isolated molecules, 298.15 K, from a machine-learned potential, ±0.02 eV)

### CCOc1ccnnc1

ion formed: atom, proton affinity (eV)
CCOc1cc[nH+]nc1: N, 9.907
CCOc1ccn[nH+]c1: N, 9.736
CC[OH+]c1ccnnc1: O, 7.573

### N#CN1CCC(C(=O)O)CC1=O

[NH+]#CN1CCC(C(=O)O)CC1=O: N, 8.700
N#CN1CCC(C(=O)O)CC1=[OH+]: O, 8.696
N#CN1CCC(C(O)=[OH+])CC1=O: O, 8.166

### CC(C)c1ccc2c(S)c[nH]c2c1

CC(C)c1ccc2c([SH2+])c[nH]c2c1: S, 8.465

### COC(=O)c1cncc(C(N)=O)c1

COC(=O)c1c[nH+]cc(C(N)=O)c1: N, 9.507
COC(=O)c1cncc(C(N)=[OH+])c1: O, 8.969
COC(=[OH+])c1cncc(C(N)=O)c1: O, 8.542
C[OH+]C(=O)c1cncc(C(N)=O)c1: O, 7.657

### CC(=O)NC1CCS1

CC(=[OH+])NC1CCS1: O, 9.203
CC(=O)NC1CC[SH+]1: S, 8.986

### O=C(O)CC(O)c1ccccc1

OC(=[OH+])CC(O)c1ccccc1: O, 8.904

### CSCC(N)(O)F

CSCC([NH3+])(O)F: N, 9.043
C[SH+]CC(N)(O)F: S, 8.653